Conformers, calculated (gas phase, atoms numbered as in the SMILES, hydrogens last, ±0.1 kcal/mol)

N#C[C@](N)(C[C@@H]1CO1)[C@H]1CO1:

conformer: shape | relative energy (kcal/mol)
1: C2-C3-N4-H12 -75°; C2-C3-C5-C6 53°; C3-C5-C6-C7 139°; C2-C3-C9-C10 -22°; hydrogen bond N4-H···O8 2.18 Å | 0.00
2: C2-C3-N4-H12 -50°; C2-C3-C5-C6 -176°; C3-C5-C6-C7 152°; C2-C3-C9-C10 -152° | 0.46
3: C2-C3-N4-H12 -51°; C2-C3-C5-C6 63°; C3-C5-C6-C7 -90°; C2-C3-C9-C10 -154° | 1.51
4: C2-C3-N4-H12 -57°; C2-C3-C5-C6 -57°; C3-C5-C6-C7 -96°; C2-C3-C9-C10 -155° | 1.93
5: C2-C3-N4-H12 -59°; C2-C3-C5-C6 60°; C3-C5-C6-C7 -91°; C2-C3-C9-C10 -22° | 2.27

CC[C@H](Br)CS:

1: C1-C2-C3-Br4 -67°; C2-C3-C5-S6 -68°; C3-C5-S6-H15 -71° | 0.00
2: C1-C2-C3-Br4 -64°; C2-C3-C5-S6 -170°; C3-C5-S6-H15 -64° | 0.06
3: C1-C2-C3-Br4 68°; C2-C3-C5-S6 -64°; C3-C5-S6-H15 73° | 0.16
4: C1-C2-C3-Br4 -178°; C2-C3-C5-S6 53°; C3-C5-S6-H15 63° | 0.32
5: C1-C2-C3-Br4 -65°; C2-C3-C5-S6 56°; C3-C5-S6-H15 65° | 0.34